## Bond strengths of C=CC=C(C(=C)C)C(=O)c1ccncc1 (computed, isolated molecules, 298.15 K, from a machine-learned potential, ±0.03 eV)

bond,radicals formed,bond dissociation enthalpy (eV)
C-C,[CH]=C + [CH]=C(C(=C)C)C(=O)c1ccncc1,5.054
C-C,C=CC=[C]C(=O)c1ccncc1 + C=[C]C,4.694
C-C,C=[C]C(=CC=C)C(=O)c1ccncc1 + [CH3],3.697
C-C,C=CC=[C]C(=C)C + O=[C]c1ccncc1,3.788
C-C,C=CC=C([C]=O)C(=C)C + [c]1ccncc1,4.104
C-H,[CH]=CC=C(C(=C)C)C(=O)c1ccncc1 + [H],4.852
C-H,C=[C]C=C(C(=C)C)C(=O)c1ccncc1 + [H],4.146
C-H,C=C[C]=C(C(=C)C)C(=O)c1ccncc1 + [H],4.408
C-H,[CH]=C(C)C(=CC=C)C(=O)c1ccncc1 + [H],4.862
C-H,[CH2]C(=C)C(=CC=C)C(=O)c1ccncc1 + [H],3.907
C-H,C=CC=C(C(=C)C)C(=O)c1[c]cncc1 + [H],4.925
C-H,C=CC=C(C(=C)C)C(=O)c1c[c]ncc1 + [H],4.662